# Bond dissociation enthalpies, computed (gas phase, 298.15 K, from a machine-learned potential, ±2 kJ/mol)

## CS(=O)c1ccc(C2CC2)cc1

bond	radicals formed	bond dissociation enthalpy (kJ/mol)
C-S	[CH3] + O=[S]c1ccc(C2CC2)cc1	213.0
C-S	C[S]=O + [c]1ccc(C2CC2)cc1	278.3
C-C	CS(=O)c1cc[c]cc1 + [CH]1CC1	473.7
C-H	[CH2]S(=O)c1ccc(C2CC2)cc1 + [H]	428.1
C-H	CS(=O)c1[c]cc(C2CC2)cc1 + [H]	470.8
C-H	CS(=O)c1c[c]c(C2CC2)cc1 + [H]	469.6
C-H	CS(=O)c1ccc([C]2CC2)cc1 + [H]	407.6
C-H	CS(=O)c1ccc(C2[CH]C2)cc1 + [H]	453.1

## CS(=O)c1ccc(CN)cc1

bond	radicals formed	bond dissociation enthalpy (kJ/mol)
C-S	[CH3] + NCc1ccc([S]=O)cc1	213.5
C-S	C[S]=O + NCc1cc[c]cc1	277.3
C-C	CS(=O)c1cc[c]cc1 + [CH2]N	401.0
C-N	[CH2]c1ccc(S(C)=O)cc1 + [NH2]	305.9
C-H	[CH2]S(=O)c1ccc(CN)cc1 + [H]	427.8
C-H	CS(=O)c1[c]cc(CN)cc1 + [H]	470.1
C-H	CS(=O)c1c[c]c(CN)cc1 + [H]	470.5
C-H	CS(=O)c1ccc([CH]N)cc1 + [H]	333.2
N-H	CS(=O)c1ccc(C[NH])cc1 + [H]	418.5

## CS(=O)c1ccc(Cc2ccccc2)cc1

bond	radicals formed	bond dissociation enthalpy (kJ/mol)
C-S	[CH3] + O=[S]c1ccc(Cc2ccccc2)cc1	213.7
C-S	C[S]=O + [c]1ccc(Cc2ccccc2)cc1	277.6
C-C	CS(=O)c1cc[c]cc1 + [CH2]c1ccccc1	381.9
C-C	[CH2]c1ccc(S(C)=O)cc1 + [c]1ccccc1	378.6
C-H	[CH2]S(=O)c1ccc(Cc2ccccc2)cc1 + [H]	428.2
C-H	CS(=O)c1[c]cc(Cc2ccccc2)cc1 + [H]	470.8
C-H	CS(=O)c1c[c]c(Cc2ccccc2)cc1 + [H]	471.1
C-H	CS(=O)c1ccc([CH]c2ccccc2)cc1 + [H]	347.3
C-H	CS(=O)c1ccc(Cc2[c]cccc2)cc1 + [H]	471.3
C-H	CS(=O)c1ccc(Cc2c[c]ccc2)cc1 + [H]	471.0
C-H	CS(=O)c1ccc(Cc2cc[c]cc2)cc1 + [H]	472.6

## CS(=O)c1ccc(N)cc1

bond	radicals formed	bond dissociation enthalpy (kJ/mol)
C-S	[CH3] + Nc1ccc([S]=O)cc1	211.5
C-S	C[S]=O + Nc1cc[c]cc1	282.2
C-N	CS(=O)c1cc[c]cc1 + [NH2]	439.9
C-H	[CH2]S(=O)c1ccc(N)cc1 + [H]	428.0
C-H	CS(=O)c1[c]cc(N)cc1 + [H]	471.1
C-H	CS(=O)c1c[c]c(N)cc1 + [H]	473.6
N-H	CS(=O)c1ccc([NH])cc1 + [H]	383.8

## CSc1ccc(-c2ccc(C(F)(F)F)cc2)cc1

bond	radicals formed	bond dissociation enthalpy (kJ/mol)
C-S	[CH3] + FC(F)(F)c1ccc(-c2ccc([S])cc2)cc1	281.2
C-S	C[S] + FC(F)(F)c1ccc(-c2cc[c]cc2)cc1	363.5
C-C	CSc1cc[c]cc1 + FC(F)(F)c1cc[c]cc1	499.6
C-C	CSc1ccc(-c2cc[c]cc2)cc1 + F[C](F)F	464.5
C-F	CSc1ccc(-c2ccc([C](F)F)cc2)cc1 + [F]	496.1
C-H	[CH2]Sc1ccc(-c2ccc(C(F)(F)F)cc2)cc1 + [H]	393.4
C-H	CSc1[c]cc(-c2ccc(C(F)(F)F)cc2)cc1 + [H]	469.6
C-H	CSc1c[c]c(-c2ccc(C(F)(F)F)cc2)cc1 + [H]	470.0
C-H	CSc1ccc(-c2[c]cc(C(F)(F)F)cc2)cc1 + [H]	472.7
C-H	CSc1ccc(-c2c[c]c(C(F)(F)F)cc2)cc1 + [H]	477.1

## CSc1ccc(-c2cccs2)cc1

bond	radicals formed	bond dissociation enthalpy (kJ/mol)
C-S	[CH3] + [S]c1ccc(-c2cccs2)cc1	276.0
C-S	C[S] + [c]1ccc(-c2cccs2)cc1	363.3
C-C	CSc1cc[c]cc1 + [c]1cccs1	520.0
C-H	[CH2]Sc1ccc(-c2cccs2)cc1 + [H]	392.8
C-H	CSc1[c]cc(-c2cccs2)cc1 + [H]	469.4
C-H	CSc1c[c]c(-c2cccs2)cc1 + [H]	470.5
C-H	CSc1ccc(-c2[c]ccs2)cc1 + [H]	481.3
C-H	CSc1ccc(-c2c[c]cs2)cc1 + [H]	482.6
C-H	CSc1ccc(-c2cc[c]s2)cc1 + [H]	492.0

## CSc1ccc(Br)cc1

bond	radicals formed	bond dissociation enthalpy (kJ/mol)
C-S	[CH3] + [S]c1ccc(Br)cc1	277.4
C-S	C[S] + Brc1cc[c]cc1	358.8
C-Br	CSc1cc[c]cc1 + [Br]	341.8
C-H	[CH2]Sc1ccc(Br)cc1 + [H]	389.6
C-H	CSc1[c]cc(Br)cc1 + [H]	465.7
C-H	CSc1c[c]c(Br)cc1 + [H]	472.1

## CSc1ccc(C(C)=O)cc1

bond	radicals formed	bond dissociation enthalpy (kJ/mol)
C-S	[CH3] + CC(=O)c1ccc([S])cc1	287.1
C-S	C[S] + CC(=O)c1cc[c]cc1	364.5
C-C	CSc1cc[c]cc1 + C[C]=O	415.2
C-C	CSc1ccc([C]=O)cc1 + [CH3]	354.6
C-H	[CH2]Sc1ccc(C(C)=O)cc1 + [H]	394.8
C-H	CSc1[c]cc(C(C)=O)cc1 + [H]	470.1
C-H	CSc1c[c]c(C(C)=O)cc1 + [H]	467.1
C-H	[CH2]C(=O)c1ccc(SC)cc1 + [H]	404.6